## Tautomers (calculated, gas phase, 298.15 K, ±0.7 kcal/mol)

tautomer A,tautomer B,ΔH (A to B) (kcal/mol),ΔG (A to B) (kcal/mol)
O=C1OCC(c2ccco2)C1=C1C=CNC=C1,O=C1OCC(c2ccco2)C1c1ccncc1,-9.9,-9.8
OC1=C(c2ccncc2)C(c2ccco2)CO1,O=C1OCC(c2ccco2)C1c1ccncc1,-17.3,-17.2
O=[N+]([O-])C1=C(O)OCC1c1cccs1,O=C1OCC(c2cccs2)C1[N+](=O)[O-],-9.5,-10.0
O=C1OCC(c2cccs2)C1=[N+]([O-])O,O=C1OCC(c2cccs2)C1[N+](=O)[O-],-5.5,-6.1